## Computed conformers (isolated molecules, atoms numbered as in the SMILES, hydrogens last, from a machine-learned potential, ±0.004 eV)

### NC(F)(F)[C@@]1(C(=O)Nc2ccnnc2)C[C@H](OC(F)(F)F)CCO1

conformer: shape, ΔE (eV)
1: H25-N1-C2-F3 172°; N1-C2-C5-C6 -68°; C2-C5-C6-O7 61°; C5-C6-N8-C9 -180°; C6-N8-C9-C10 4°; C2 on C5 axial; C6 on C5 equatorial; O17 on C16 equatorial; hydrogen bond N1-H···O7 2.07 Å; hydrogen bond N8-H···O24 1.96 Å, 0.000
2: H25-N1-C2-F3 51°; N1-C2-C5-C6 -69°; C2-C5-C6-O7 65°; C5-C6-N8-C9 -177°; C6-N8-C9-C10 -1°; hydrogen bond N1-H···O7 2.12 Å; hydrogen bond N8-H···O24 1.99 Å, 0.045
3: H25-N1-C2-F3 179°; N1-C2-C5-C6 61°; C2-C5-C6-O7 71°; C5-C6-N8-C9 179°; C6-N8-C9-C10 -2°; C2 on C5 axial; C6 on C5 equatorial; O17 on C16 equatorial; hydrogen bond N8-H···O24 2.00 Å, 0.117
4: H25-N1-C2-F3 56°; N1-C2-C5-C6 73°; C2-C5-C6-O7 139°; C5-C6-N8-C9 -175°; C6-N8-C9-C10 0°; hydrogen bond N8-H···N1 2.00 Å, 0.189
5: H25-N1-C2-F3 179°; N1-C2-C5-C6 72°; C2-C5-C6-O7 140°; C5-C6-N8-C9 -175°; C6-N8-C9-C10 -1°; hydrogen bond N8-H···N1 1.99 Å, 0.197

### NC(F)(F)[C@@H]1COC[C@@H](OC[C@@]23CCC[C@@H]4CC[C@@]42CCN3)C1

1: H24-N1-C2-F3 72°; N1-C2-C5-C6 62°; C8-C9-O10-C11 -174°; C9-O10-C11-C12 172°; O10-C11-C12-C13 68°, 0.000
2: H24-N1-C2-F3 -59°; N1-C2-C5-C6 163°; C8-C9-O10-C11 -96°; C9-O10-C11-C12 -86°; O10-C11-C12-C13 140°; C2 on C5 axial; O10 on C9 equatorial; C11 on C12 axial; N22 on C12 equatorial; C17 on C16 axial; C18 on C19 axial; C20 on C19 equatorial, 0.077
3: H24-N1-C2-F3 -61°; N1-C2-C5-C6 -59°; C8-C9-O10-C11 -140°; C9-O10-C11-C12 91°; O10-C11-C12-C13 45°; C2 on C5 axial; O10 on C9 equatorial; C11 on C12 axial; N22 on C12 equatorial; C17 on C16 axial; C18 on C19 axial; C20 on C19 equatorial, 0.093
4: H24-N1-C2-F3 -48°; N1-C2-C5-C6 61°; C8-C9-O10-C11 76°; C9-O10-C11-C12 -172°; O10-C11-C12-C13 42°; C2 on C5 axial; O10 on C9 equatorial; C11 on C12 axial; N22 on C12 equatorial; C17 on C16 axial; C18 on C19 axial; C20 on C19 equatorial; hydrogen bond N1-H···O7 2.18 Å, 0.093
5: H24-N1-C2-F3 -66°; N1-C2-C5-C6 -173°; C8-C9-O10-C11 -68°; C9-O10-C11-C12 174°; O10-C11-C12-C13 42°, 0.160

### NC(F)(F)n1nnnc1S/C=C(\c1cccc(C=O)c1)[N+](=O)[O-]

1: H24-N1-C2-F3 -54°; N1-C2-N5-N6 -116°; N8-C9-S10-C11 54°; C9-S10-C11-C12 14°; C11-C12-C13-C14 -123°; hydrogen bond N1-H···O19 1.92 Å, 0.000
2: H24-N1-C2-F3 -74°; N1-C2-N5-N6 -31°; N8-C9-S10-C11 -4°; C9-S10-C11-C12 -171°; C11-C12-C13-C14 122°, 0.080
3: H24-N1-C2-F3 -83°; N1-C2-N5-N6 -29°; N8-C9-S10-C11 -6°; C9-S10-C11-C12 -172°; C11-C12-C13-C14 119°, 0.089
4: H24-N1-C2-F3 177°; N1-C2-N5-N6 12°; N8-C9-S10-C11 6°; C9-S10-C11-C12 -171°; C11-C12-C13-C14 122°, 0.099
5: H24-N1-C2-F3 175°; N1-C2-N5-N6 42°; N8-C9-S10-C11 -15°; C9-S10-C11-C12 -102°; C11-C12-C13-C14 -130°; hydrogen bond N1-H···O19 2.08 Å, 0.125

### N[C@@](F)(Oc1cnncc1B(O)O)c1ncon1

1: H19-N1-C2-F3 -52°; N1-C2-O4-C5 74°; C2-O4-C5-C6 -18°; C9-C10-B11-O12 -6°; C10-B11-O12-H23 179°, 0.000
2: H19-N1-C2-F3 -52°; N1-C2-O4-C5 66°; C2-O4-C5-C6 -7°; C9-C10-B11-O12 -4°; C10-B11-O12-H23 180°, 0.008
3: H19-N1-C2-F3 62°; N1-C2-O4-C5 169°; C2-O4-C5-C6 29°; C9-C10-B11-O12 -170°; C10-B11-O12-H23 0°, 0.028
4: H19-N1-C2-F3 -55°; N1-C2-O4-C5 178°; C2-O4-C5-C6 25°; C9-C10-B11-O12 -175°; C10-B11-O12-H23 -1°, 0.033
5: H19-N1-C2-F3 72°; N1-C2-O4-C5 175°; C2-O4-C5-C6 60°; C9-C10-B11-O12 177°; C10-B11-O12-H23 -1°, 0.070